# Electron affinities of radicals, computed (isolated molecules, 298.15 K, from a machine-learned potential, ±1.9 kJ/mol)

radical	anion	electron affinity (kJ/mol)
CN(C)CC=NC[NH]	CN(C)CC=NC[NH-]	104
CN(C)CC=NC[S]	CN(C)CC=NC[S-]	218
CN(C)CC=NC[O]	CN(C)CC=NC[O-]	220
CN(C)CN=C[CH]C#N	CN(C)CN=C[CH-]C#N	241